Bond lengths and angles (computed, gas phase, atoms numbered as in the SMILES, hydrogens last):

**CNC(C)(C)c1ncsc1N**

| bond | length (Å) |
| --- | --- |
| C1-N2 | 1.459 |
| N2-C3 | 1.478 |
| C3-C4 | 1.528 |
| C3-C5 | 1.529 |
| C3-C6 | 1.514 |
| C6:N7 | 1.378 |
| N7:C8 | 1.296 |
| C8:S9 | 1.729 |
| S9:C10 | 1.724 |
| C10-N11 | 1.390 |
| C10:C6 | 1.373 |

| angle | value (degrees) |
| --- | --- |
| C1-N2-C3 | 115.2 |
| N2-C3-C4 | 112.9 |
| N2-C3-C5 | 106.5 |
| N2-C3-C6 | 108.2 |
| C4-C3-C5 | 109.3 |
| C4-C3-C6 | 110.7 |
| C5-C3-C6 | 109.1 |
| C3-C6-N7 | 120.6 |
| C3-C6-C10 | 124.6 |
| N7-C6-C10 | 114.7 |
| C6-N7-C8 | 111.4 |
| N7-C8-S9 | 114.9 |
| C8-S9-C10 | 89.2 |
| S9-C10-N11 | 122.2 |

**CN(C)C1(CN)CCC1**

| bond | length (Å) |
| --- | --- |
| C1-N2 | 1.452 |
| N2-C3 | 1.456 |
| N2-C4 | 1.466 |
| C4-C5 | 1.526 |
| C5-N6 | 1.456 |
| C4-C7 | 1.554 |
| C7-C8 | 1.544 |
| C8-C9 | 1.546 |
| C9-C4 | 1.549 |

| angle | value (degrees) |
| --- | --- |
| C1-N2-C3 | 109.1 |
| C1-N2-C4 | 114.9 |
| C3-N2-C4 | 111.2 |
| N2-C4-C5 | 108.5 |
| N2-C4-C7 | 119.7 |
| N2-C4-C9 | 119.0 |
| C5-C4-C7 | 110.6 |
| C5-C4-C9 | 109.3 |
| C7-C4-C9 | 88.3 |
| C4-C5-N6 | 109.6 |
| C4-C7-C8 | 88.3 |
| C7-C8-C9 | 88.8 |
| C8-C9-C4 | 88.5 |

**CSc1ccc(C#C[C@]2(C(N)=O)CC[C@]2(Cl)/C=C\S(C)(=O)=O)cc1**

| bond | length (Å) |
| --- | --- |
| C1-S2 | 1.795 |
| S2-C3 | 1.756 |
| C3:C4 | 1.394 |
| C4:C5 | 1.390 |
| C5:C6 | 1.396 |
| C6-C7 | 1.429 |
| C7#C8 | 1.210 |
| C8-C9 | 1.449 |
| C9-C10 | 1.539 |
| C10-N11 | 1.347 |
| C10=O12 | 1.216 |
| C9-C13 | 1.551 |
| C13-C14 | 1.536 |
| C14-C15 | 1.539 |
| C15-Cl16 | 1.787 |
| C15-C17 | 1.499 |
| C17=C18 | 1.335 |
| C18-S19 | 1.765 |
| S19-C20 | 1.762 |
| S19=O21 | 1.435 |
| S19=O22 | 1.434 |
| C6:C23 | 1.402 |
| C23:C24 | 1.383 |
| C24:C3 | 1.400 |
| C15-C9 | 1.600 |

| angle | value (degrees) |
| --- | --- |
| C1-S2-C3 | 102.7 |
| S2-C3-C4 | 124.4 |
| S2-C3-C24 | 116.5 |
| C4-C3-C24 | 119.1 |
| C3-C4-C5 | 120.1 |
| C4-C5-C6 | 120.9 |
| C5-C6-C7 | 120.4 |
| C5-C6-C23 | 118.9 |
| C7-C6-C23 | 120.7 |
| C6-C7-C8 | 179.0 |
| C7-C8-C9 | 176.4 |
| C8-C9-C10 | 112.8 |
| C8-C9-C13 | 115.5 |
| C8-C9-C15 | 118.2 |

**CSc1ccc(C#C[C@]2(C(N)=O)CC[C@@]2(Cl)/C=C/S(C)(=O)=O)cc1**

| bond | length (Å) |
| --- | --- |
| C1-S2 | 1.795 |
| S2-C3 | 1.754 |
| C3:C4 | 1.401 |
| C4:C5 | 1.382 |
| C5:C6 | 1.401 |
| C6-C7 | 1.429 |
| C7#C8 | 1.210 |
| C8-C9 | 1.451 |
| C9-C10 | 1.529 |
| C10-N11 | 1.351 |
| C10=O12 | 1.217 |
| C9-C13 | 1.552 |
| C13-C14 | 1.543 |
| C14-C15 | 1.541 |
| C15-Cl16 | 1.770 |
| C15-C17 | 1.493 |
| C17=C18 | 1.329 |
| C18-S19 | 1.759 |
| S19-C20 | 1.767 |
| S19=O21 | 1.433 |
| S19=O22 | 1.434 |
| C6:C23 | 1.396 |
| C23:C24 | 1.389 |
| C24:C3 | 1.395 |
| C15-C9 | 1.597 |

| angle | value (degrees) |
| --- | --- |
| C1-S2-C3 | 102.8 |
| S2-C3-C4 | 116.4 |
| S2-C3-C24 | 124.5 |
| C4-C3-C24 | 119.1 |
| C3-C4-C5 | 120.6 |
| C4-C5-C6 | 120.5 |
| C5-C6-C7 | 121.0 |
| C5-C6-C23 | 118.9 |
| C7-C6-C23 | 120.2 |
| C6-C7-C8 | 178.3 |
| C7-C8-C9 | 179.6 |
| C8-C9-C10 | 113.2 |
| C8-C9-C13 | 112.2 |
| C8-C9-C15 | 111.9 |

**C#Cc1ccc(CC)cc1**

| bond | length (Å) |
| --- | --- |
| C1#C2 | 1.207 |
| C2-C3 | 1.431 |
| C3:C4 | 1.398 |
| C4:C5 | 1.387 |
| C5:C6 | 1.395 |
| C6-C7 | 1.503 |
| C7-C8 | 1.528 |
| C6:C9 | 1.395 |
| C9:C10 | 1.387 |
| C10:C3 | 1.398 |

| angle | value (degrees) |
| --- | --- |
| C1-C2-C3 | 179.9 |
| C2-C3-C4 | 120.5 |
| C2-C3-C10 | 120.5 |
| C4-C3-C10 | 119.0 |
| C3-C4-C5 | 120.2 |
| C4-C5-C6 | 121.1 |
| C5-C6-C7 | 120.9 |
| C5-C6-C9 | 118.3 |
| C7-C6-C9 | 120.8 |
| C6-C7-C8 | 111.9 |
| C6-C9-C10 | 121.1 |
| C9-C10-C3 | 120.2 |